Isomers (computed, gas phase, 298.15 K, machine-learned potential, ±1 kJ/mol)

C14H25NO3S2:

isomer                                                  ΔH relative to the lowest isomer listed (kJ/mol)
OCCN1C[C@@H]([C@@H](O)[C@H]2CCCCS2)[C@@H]2SCOC[C@@H]21  0
OCCN1C[C@@H]([C@@H](O)[C@@H]2CCCCS2)[C@@H]2SCOC[C@H]21  1
OCCN1C[C@@H]([C@@H](O)[C@@H]2CCCCS2)[C@H]2SCOC[C@H]21   2

C7H8:

isomer         ΔH relative to the lowest isomer listed (kJ/mol)
C#C/C=C\C1CC1  0
C#CCCCC#C      36

C8H10BrN:

isomer                   ΔH relative to the lowest isomer listed (kJ/mol)
C#CC/C=C/N[C@@H](Br)C=C  0
C#CC/C=C\N[C@@H](Br)C=C  1

C6H7NOS:

isomer                  ΔH relative to the lowest isomer listed (kJ/mol)
C[S@@](=O)/C=C/C=C/C#N  0
C[S@@](=O)/C=C/C=C\C#N  3
C[S@@](=O)/C=C\C=C/C#N  6
C[S@@](=O)/C=C\C=C\C#N  11